# Computed proton affinities (isolated molecules, 298.15 K, from a machine-learned potential, ±0.5 kcal/mol)

## CSC(C)CBr

ion formed: atom, proton affinity (kcal/mol)
- C[SH+]C(C)CBr: S, 200.8

## CSC(C)CC(=O)O

- C[SH+]C(C)CC(=O)O: S, 207.4
- CSC(C)CC(O)=[OH+]: O, 205.4

## CSC(C)CC(C)C

- C[SH+]C(C)CC(C)C: S, 206.7

## CSC(C)CC1CC1

- C[SH+]C(C)CC1CC1: S, 208.5